Calculated conformers (gas phase, atoms numbered as in the SMILES, hydrogens last, ±0.004 eV)

FC(F)(F)O[C@@H]1CC[C@H](OC(F)(F)F)NC1:

{"conformer": "1", "shape": "F1-C2-O5-C6 63°; C2-O5-C6-C7 -153°; C8-C9-O10-C11 151°; C9-O10-C11-F12 55°", "relative_energy_ev": 0.000}
{"conformer": "2", "shape": "F1-C2-O5-C6 179°; C2-O5-C6-C7 -116°; C8-C9-O10-C11 141°; C9-O10-C11-F12 -64°; O5 on C6 equatorial; O10 on C9 axial", "relative_energy_ev": 0.013}
{"conformer": "3", "shape": "F1-C2-O5-C6 48°; C2-O5-C6-C7 41°; C8-C9-O10-C11 141°; C9-O10-C11-F12 176°; O5 on C6 equatorial; O10 on C9 axial", "relative_energy_ev": 0.145}
{"conformer": "4", "shape": "F1-C2-O5-C6 64°; C2-O5-C6-C7 -142°; C8-C9-O10-C11 105°; C9-O10-C11-F12 -57°", "relative_energy_ev": 0.171}
{"conformer": "5", "shape": "F1-C2-O5-C6 -64°; C2-O5-C6-C7 -93°; C8-C9-O10-C11 104°; C9-O10-C11-F12 -178°", "relative_energy_ev": 0.189}

CC(=O)C[C@@H](C#N)Oc1ccccc1:

{"conformer": "1", "shape": "C1-C2-C4-C5 154°; C2-C4-C5-C6 167°; C4-C5-O8-C9 163°; C5-O8-C9-C10 -173°", "relative_energy_ev": 0.000}
{"conformer": "2", "shape": "C1-C2-C4-C5 157°; C2-C4-C5-C6 169°; C4-C5-O8-C9 158°; C5-O8-C9-C10 110°", "relative_energy_ev": 0.010}
{"conformer": "3", "shape": "C1-C2-C4-C5 -166°; C2-C4-C5-C6 69°; C4-C5-O8-C9 168°; C5-O8-C9-C10 2°", "relative_energy_ev": 0.022}
{"conformer": "4", "shape": "C1-C2-C4-C5 -154°; C2-C4-C5-C6 79°; C4-C5-O8-C9 77°; C5-O8-C9-C10 -174°", "relative_energy_ev": 0.079}
{"conformer": "5", "shape": "C1-C2-C4-C5 47°; C2-C4-C5-C6 -75°; C4-C5-O8-C9 164°; C5-O8-C9-C10 6°", "relative_energy_ev": 0.095}

Cc1c(F)ncc2ccc(C(=O)OC3CCCC3)cc12:

{"conformer": "1", "shape": "C9-C10-C11-O12 0°; C10-C11-O13-C14 180°; C11-O13-C14-C15 -77°", "relative_energy_ev": 0.000}
{"conformer": "2", "shape": "C9-C10-C11-O12 -2°; C10-C11-O13-C14 180°; C11-O13-C14-C15 166°", "relative_energy_ev": 0.001}
{"conformer": "3", "shape": "C9-C10-C11-O12 177°; C10-C11-O13-C14 -179°; C11-O13-C14-C15 167°", "relative_energy_ev": 0.006}
{"conformer": "4", "shape": "C9-C10-C11-O12 179°; C10-C11-O13-C14 180°; C11-O13-C14-C15 166°", "relative_energy_ev": 0.007}
{"conformer": "5", "shape": "C9-C10-C11-O12 178°; C10-C11-O13-C14 -180°; C11-O13-C14-C15 82°", "relative_energy_ev": 0.009}

CC(C)c1ncccc1CCc1cnns1:

{"conformer": "1", "shape": "C1-C2-C4-N5 59°; C8-C9-C10-C11 104°; C9-C10-C11-C12 -58°; C10-C11-C12-C13 -90°", "relative_energy_ev": 0.000}
{"conformer": "2", "shape": "C1-C2-C4-N5 62°; C8-C9-C10-C11 100°; C9-C10-C11-C12 -59°; C10-C11-C12-C13 100°", "relative_energy_ev": 0.000}
{"conformer": "3", "shape": "C1-C2-C4-N5 38°; C8-C9-C10-C11 -79°; C9-C10-C11-C12 -64°; C10-C11-C12-C13 84°", "relative_energy_ev": 0.008}

C[C@@H]1C=C1c1ccc(C(F)(F)F)cc1:

{"conformer": "1", "shape": "C3-C4-C5-C6 1°; C7-C8-C9-F10 31°", "relative_energy_ev": 0.000}
{"conformer": "2", "shape": "C3-C4-C5-C6 1°; C7-C8-C9-F10 -121°", "relative_energy_ev": 0.002}

COC(=O)c1ccc2ccc(N(C)C)nc2c1:

{"conformer": "1", "shape": "C1-O2-C3-O4 0°; O2-C3-C5-C6 180°; C10-C11-N12-C13 170°", "relative_energy_ev": 0.000}
{"conformer": "2", "shape": "C1-O2-C3-O4 1°; O2-C3-C5-C6 2°; C10-C11-N12-C13 170°", "relative_energy_ev": 0.014}